Deprotonation enthalpies (computed, isolated molecules, 298.15 K, ±0.02 eV)

C#CCC(=O)C=Cc1ccc([N+](=O)[O-])cc1:

| ion formed | atom | deprotonation enthalpy (eV) |
| --- | --- | --- |
| C#C[CH-]C(=O)C=Cc1ccc([N+](=O)[O-])cc1 | C | 14.497 |
| [C-]#CCC(=O)C=Cc1ccc([N+](=O)[O-])cc1 | C | 15.802 |

C#CCC=CC(=O)CC(=O)OC:

| ion formed | atom | deprotonation enthalpy (eV) |
| --- | --- | --- |
| C#CCC=CC(=O)[CH-]C(=O)OC | C | 14.715 |
| [C-]#CCC=CC(=O)CC(=O)OC | C | 16.074 |

C#CCC=CC(=O)CC(C)=O:

| ion formed | atom | deprotonation enthalpy (eV) |
| --- | --- | --- |
| C#CCC=CC(=O)[CH-]C(C)=O | C | 14.633 |
| C#CCC=CC(=O)CC([CH2-])=O | C | 15.472 |
| [C-]#CCC=CC(=O)CC(C)=O | C | 16.067 |

C#CCC=CC(=O)CC=C:

| ion formed | atom | deprotonation enthalpy (eV) |
| --- | --- | --- |
| C#CCC=CC(=O)[CH-]C=C | C | 15.015 |
| [C-]#CCC=CC(=O)CC=C | C | 16.123 |

C#CCC=CC(=O)CCCO:

| ion formed | atom | deprotonation enthalpy (eV) |
| --- | --- | --- |
| C#CCC=CC(=O)[CH-]CCO | C | 15.043 |
| [C-]#CCC=CC(=O)CCCO | C | 16.015 |
| C#CCC=CC(=O)CCC[O-] | O | 16.133 |

C#CCC=CC(=O)CCl:

| ion formed | atom | deprotonation enthalpy (eV) |
| --- | --- | --- |
| C#CCC=CC(=O)[CH-]Cl | C | 15.323 |
| [C-]#CCC=CC(=O)CCl | C | 16.076 |

C#CCC=CC(=O)CN:

| ion formed | atom | deprotonation enthalpy (eV) |
| --- | --- | --- |
| C#CCC=CC(=O)[CH-]N | C | 15.437 |
| [C-]#CCC=CC(=O)CN | C | 16.108 |
| C#CCC=CC(=O)C[NH-] | N | 16.467 |

C#CCC=CC(=O)CNC(C)=O:

| ion formed | atom | deprotonation enthalpy (eV) |
| --- | --- | --- |
| C#CCC=CC(=O)[CH-]NC(C)=O | C | 14.999 |
| C#CCC=CC(=O)C[N-]C(C)=O | N | 15.260 |
| C#CCC=CC(=O)CNC([CH2-])=O | C | 15.988 |
| [C-]#CCC=CC(=O)CNC(C)=O | C | 16.025 |